## Calculated reaction enthalpies from bond strengths (gas phase, 298.15 K, bond dissociation enthalpies in kcal/mol, from a machine-learned potential, ±0.6 kcal/mol)

BrCC=CCCc1ccccc1 + F (hydrogen fluoride) → FC=CCBr + CCc1ccccc1 (ethylbenzene); broken C-C in BrCC=CCCc1ccccc1 102.9, F-H in F (hydrogen fluoride) 136.3; formed C-F in FC=CCBr 124.1, C-H in CCc1ccccc1 (ethylbenzene) 101.8; ΔH 239.2 - 225.9 = 13.3 kcal/mol